Deprotonation enthalpies, computed (gas phase, 298.15 K, from a machine-learned potential, ±0.02 eV)

C#Cc1cncc(-c2ccccc2)c1

{"ion_formed": "[C-]#Cc1cncc(-c2ccccc2)c1", "atom": "C", "deprotonation_enthalpy_ev": 15.842}

C#Cc1cncc(C#N)c1

{"ion_formed": "[C-]#Cc1cncc(C#N)c1", "atom": "C", "deprotonation_enthalpy_ev": 15.488}

C#Cc1cncc(C(=O)O)c1

{"ion_formed": "C#Cc1cncc(C(=O)[O-])c1", "atom": "O", "deprotonation_enthalpy_ev": 14.409}
{"ion_formed": "[C-]#Cc1cncc(C(=O)O)c1", "atom": "C", "deprotonation_enthalpy_ev": 15.701}

C#Cc1cncc(C(F)(F)F)c1

{"ion_formed": "[C-]#Cc1cncc(C(F)(F)F)c1", "atom": "C", "deprotonation_enthalpy_ev": 15.607}

C#Cc1cncc(C(N)=O)c1

{"ion_formed": "C#Cc1cncc(C([NH-])=O)c1", "atom": "N", "deprotonation_enthalpy_ev": 15.019}
{"ion_formed": "[C-]#Cc1cncc(C(N)=O)c1", "atom": "C", "deprotonation_enthalpy_ev": 15.692}

C#Cc1cncc(C)c1

{"ion_formed": "[C-]#Cc1cncc(C)c1", "atom": "C", "deprotonation_enthalpy_ev": 15.930}

C#Cc1cncc(C=O)c1

{"ion_formed": "[C-]#Cc1cncc(C=O)c1", "atom": "C", "deprotonation_enthalpy_ev": 15.613}

C#Cc1cncc(CC)c1

{"ion_formed": "[C-]#Cc1cncc(CC)c1", "atom": "C", "deprotonation_enthalpy_ev": 15.928}

C#Cc1cncc(CN)c1

{"ion_formed": "[C-]#Cc1cncc(CN)c1", "atom": "C", "deprotonation_enthalpy_ev": 15.853}
{"ion_formed": "C#Cc1cncc(C[NH-])c1", "atom": "N", "deprotonation_enthalpy_ev": 16.635}

C#Cc1cncc(CO)c1

{"ion_formed": "C#Cc1cncc(C[O-])c1", "atom": "O", "deprotonation_enthalpy_ev": 15.672}
{"ion_formed": "[C-]#Cc1cncc(CO)c1", "atom": "C", "deprotonation_enthalpy_ev": 15.799}

C#Cc1cncc(OC(C)=O)c1

{"ion_formed": "C#Cc1cncc(OC([CH2-])=O)c1", "atom": "C", "deprotonation_enthalpy_ev": 15.420}
{"ion_formed": "[C-]#Cc1cncc(OC(C)=O)c1", "atom": "C", "deprotonation_enthalpy_ev": 15.758}

C#Cc1cncc(S(C)(=O)=O)c1

{"ion_formed": "C#Cc1cncc(S([CH2-])(=O)=O)c1", "atom": "C", "deprotonation_enthalpy_ev": 15.426}
{"ion_formed": "[C-]#Cc1cncc(S(C)(=O)=O)c1", "atom": "C", "deprotonation_enthalpy_ev": 15.522}